**Calculated proton affinities (gas phase, 298.15 K, from a machine-learned potential, ±2 kJ/mol)**

CC(=O)NC1CCN(c2ccccc2)C(=O)C1:

ion formed	atom	proton affinity (kJ/mol)
CC(=O)NC1CCN(c2ccccc2)C(=[OH+])C1	O	935.4
CC(=[OH+])NC1CCN(c2ccccc2)C(=O)C1	O	895.6

O=C(CCc1ccccc1)NC[N+](=O)[O-]:

ion formed	atom	proton affinity (kJ/mol)
O=[N+]([O-])CNC(=[OH+])CCc1ccccc1	O	870.2

CC(C)COc1cccc(S)c1:

ion formed	atom	proton affinity (kJ/mol)
CC(C)COc1cccc([SH2+])c1	S	806.1
CC(C)C[OH+]c1cccc(S)c1	O	805.5

CB(C)Cc1ccc(C#N)cc1:

ion formed	atom	proton affinity (kJ/mol)
CB(C)Cc1ccc(C#[NH+])cc1	N	834.3

Oc1ccc(C(F)F)[nH]1:

ion formed	atom	proton affinity (kJ/mol)
[OH2+]c1ccc(C(F)F)[nH]1	O	697.6

O=C(O)C(Oc1ccccc1)C(=O)O:

ion formed	atom	proton affinity (kJ/mol)
O=C(O)C(Oc1ccccc1)C(O)=[OH+]	O	831.0
O=C(O)C([OH+]c1ccccc1)C(=O)O	O	791.8

CN(C)C1CCCC(C2CC2)C1:

ion formed	atom	proton affinity (kJ/mol)
C[NH+](C)C1CCCC(C2CC2)C1	N	983.6

CC(C)c1ccnc(CN)c1:

ion formed	atom	proton affinity (kJ/mol)
CC(C)c1cc[nH+]c(CN)c1	N	997.2
CC(C)c1ccnc(C[NH3+])c1	N	965.8